# Calculated conformers (isolated molecules, atoms numbered as in the SMILES, hydrogens last, machine-learned potential, ±0.4 kJ/mol)

## c1ncc2c3c(ccc2n1)CCCCCC3

conformer,shape,energy above the lowest (kJ/mol)
1,differs in other angles,0.00
2,differs in other angles,1.74
3,differs in other angles,21.40
4,differs in other angles,27.69

## c1ncc2c3c(ccc2n1)CCNCC3

conformer,shape,energy above the lowest (kJ/mol)
1,differs in other angles,0.00
2,differs in other angles,2.66
3,differs in other angles,14.05
4,differs in other angles,16.72

## c1ncc2cc(/N=N/[C@@]34COCC[C@@H]3CO4)ccc2n1

conformer,shape,energy above the lowest (kJ/mol)
1,C5-C6-N7-N8 -172°; N7-N8-C9-C10 -97°,0.00
2,C5-C6-N7-N8 -178°; N7-N8-C9-C10 -86°,3.89
3,C5-C6-N7-N8 178°; N7-N8-C9-C10 121°,5.01
4,C5-C6-N7-N8 179°; N7-N8-C9-C10 118°,7.61
5,C5-C6-N7-N8 6°; N7-N8-C9-C10 -87°,7.77